Bond strengths, computed (gas phase, 298.15 K, from a machine-learned potential, ±0.4 kcal/mol):

FCC=NCS

bond,radicals formed,bond dissociation enthalpy (kcal/mol)
C-F,[F] + [CH2]C=NCS,98.6
C-H,FC[C]=NCS + [H],98.3
C-C,[CH2]F + [CH]=NCS,90.5
S-H,FCC=NC[S] + [H],87.5
C-H,F[CH]C=NCS + [H],86.8
C-H,FCC=N[CH]S + [H],81.4
C-N,[N]=CCF + [CH2]S,69.4
C-S,[CH2]N=CCF + [SH],62.0

FCN=CCCl

bond,radicals formed,bond dissociation enthalpy (kcal/mol)
C-F,[F] + [CH2]N=CCCl,104.1
C-H,FCN=[C]CCl + [H],101.9
C-C,[CH]=NCF + [CH2]Cl,90.0
C-H,FCN=C[CH]Cl + [H],86.8
C-H,F[CH]N=CCCl + [H],84.9
C-N,[CH2]F + [N]=CCCl,82.2
C-Cl,[CH2]C=NCF + [Cl],71.8

FCN=Cc1ccc(C(F)(F)F)cc1

bond,radicals formed,bond dissociation enthalpy (kcal/mol)
C-F,FCN=Cc1ccc([C](F)F)cc1 + [F],117.2
C-H,FCN=Cc1[c]cc(C(F)(F)F)cc1 + [H],115.0
C-H,FCN=Cc1c[c]c(C(F)(F)F)cc1 + [H],114.1
C-C,FCN=Cc1cc[c]cc1 + F[C](F)F,110.2
C-C,[CH]=NCF + FC(F)(F)c1cc[c]cc1,108.9
C-H,FCN=[C]c1ccc(C(F)(F)F)cc1 + [H],101.5
C-F,[F] + [CH2]N=Cc1ccc(C(F)(F)F)cc1,99.9
C-N,[CH2]F + [N]=Cc1ccc(C(F)(F)F)cc1,83.3
C-H,F[CH]N=Cc1ccc(C(F)(F)F)cc1 + [H],79.9